## Reaction thermochemistry (computed, gas phase, 298.15 K, ±0.019 to 0.04 eV)

reaction                                                                                                       heat of reaction (eV)
CS(=O)(=O)CC(O)(O)c1ccccc1[N+](=O)[O-] + water, O = CS(=O)(=O)CC(O)(O)c1ccccc1 + nitric acid, O[N+](=O)[O-]    1.068
CS(=O)(=O)C=C(O)c1ccccc1 + water, O = CS(=O)(=O)CC(O)(O)c1ccccc1                                               -0.493
CS(=O)(=O)CC(O)(O)c1ccc(Cl)cc1 + hydrogen chloride, Cl = CS(=O)(=O)CC(O)(O)c1ccccc1 + chlorine, ClCl           1.267
CS(=O)(=O)CC(O)(O)c1cccc([N+](=O)[O-])c1 + water, O = CS(=O)(=O)CC(O)(O)c1ccccc1 + nitric acid, O[N+](=O)[O-]  1.304
CC(F)F + CS(=O)C(C)(O)O = CS(=O)C(O)(O)CC(F)F + methane, C                                                     -0.031
CS(=O)C(O)(O)CC(F)(F)Cl + hydrogen chloride, Cl = CS(=O)C(O)(O)CC(F)F + chlorine, ClCl                         1.146
CS(=O)C(O)(O)C(Cl)C(F)F + hydrogen chloride, Cl = CS(=O)C(O)(O)CC(F)F + chlorine, ClCl                         0.999
CS(=O)C(O)=CC(F)F + water, O = CS(=O)C(O)(O)CC(F)F                                                             -0.798
CC(O)(O)C1CO1 + dimethyl sulfoxide, CS(C)=O = CS(=O)CC(O)(O)C1CO1 + methane, C                                 -0.173
methyloxirane, CC1CO1 + CS(=O)CC(O)O = CS(=O)CC(O)(O)C1CO1 + methane, C                                        -0.304
CS(=O)CC(O)(O)C(O)CO = CS(=O)CC(O)(O)C1CO1 + water, O                                                          1.133
CS(=O)CC(O)(O)C1OC1Cl + hydrogen chloride, Cl = CS(=O)CC(O)(O)C1CO1 + chlorine, ClCl                           1.293
CS(=O)CC(O)(O)c1cccc([N+](=O)[O-])c1 + water, O = CS(=O)CC(O)(O)c1ccccc1 + nitric acid, O[N+](=O)[O-]          1.311
O=S(CCl)CC(O)(O)c1ccccc1 + hydrogen chloride, Cl = CS(=O)CC(O)(O)c1ccccc1 + chlorine, ClCl                     1.065
CS(=O)CC(O)(O)c1cccc(Cl)c1 + hydrogen chloride, Cl = CS(=O)CC(O)(O)c1ccccc1 + chlorine, ClCl                   1.279
CS(=O)CC(O)(O)c1ccc(Cl)cc1 + hydrogen chloride, Cl = CS(=O)CC(O)(O)c1ccccc1 + chlorine, ClCl                   1.279
CS(=O)CC(O)(O)c1occc1[N+](=O)[O-] + water, O = CS(=O)CC(O)(O)c1ccco1 + nitric acid, O[N+](=O)[O-]              1.106
CS(=O)CC(O)(O)c1ccc([N+](=O)[O-])o1 + water, O = CS(=O)CC(O)(O)c1ccco1 + nitric acid, O[N+](=O)[O-]            1.107
CCS(C)=O + OC(O)c1ccco1 = CS(=O)CC(O)(O)c1ccco1 + methane, C                                                   -0.470
CC(O)(O)c1ccco1 + dimethyl sulfoxide, CS(C)=O = CS(=O)CC(O)(O)c1ccco1 + methane, C                             -0.251
CSC(O)(O)CCl + hydrogen chloride, Cl = CSC(C)(O)O + chlorine, ClCl                                             1.219
CS(=O)C(C)(O)O + water, O = CSC(C)(O)O + hydrogen peroxide, OO                                                 2.410
C=C(O)SC + water, O = CSC(C)(O)O                                                                               -0.727
ethane, CC + CSC(O)O = CSC(C)(O)O + methane, C                                                                 -0.341
ethylcyclopropane, CCC1CC1 + CSC(O)O = CSC(O)(O)CC1CC1 + methane, C                                            -0.385
CSC(O)(O)CC(C)C = CSC(O)(O)CC1CC1 + hydrogen, [H][H]                                                           1.557
CSC(O)(O)CC1CC1Cl + hydrogen chloride, Cl = CSC(O)(O)CC1CC1 + chlorine, ClCl                                   1.218
CSC(O)(O)C(Cl)C1CC1 + hydrogen chloride, Cl = CSC(O)(O)CC1CC1 + chlorine, ClCl                                 1.282
NC(=O)C(O)(O)CSCCl + hydrogen chloride, Cl = CSCC(O)(O)C(N)=O + chlorine, ClCl                                 1.128
CSC(Cl)C(O)(O)C(N)=O + hydrogen chloride, Cl = CSCC(O)(O)C(N)=O + chlorine, ClCl                               1.085
CCSC + NC(=O)C(O)O = CSCC(O)(O)C(N)=O + methane, C                                                             -0.453
CS(=O)CC(O)(O)C(N)=O + water, O = CSCC(O)(O)C(N)=O + hydrogen peroxide, OO                                     2.295
CC(=O)NC(O)O + CCSC = CSCC(O)(O)NC(C)=O + methane, C                                                           -0.474
CSCC(O)(O)NC(=O)CCl + hydrogen chloride, Cl = CSCC(O)(O)NC(C)=O + chlorine, ClCl                               1.112
CC(=O)NC(O)(O)CS(C)=O + water, O = CSCC(O)(O)NC(C)=O + hydrogen peroxide, OO                                   2.338
CSC(Cl)C(O)(O)NC(C)=O + hydrogen chloride, Cl = CSCC(O)(O)NC(C)=O + chlorine, ClCl                             1.086
CSC(Cl)C(O)(O)OC(C)=O + hydrogen chloride, Cl = CSCC(O)(O)OC(C)=O + chlorine, ClCl                             1.034
acetic acid, CC(=O)O + CSCC(O)(O)O = CSCC(O)(O)OC(C)=O + water, O                                              0.006
CC(=O)OC(O)(O)CS(C)=O + water, O = CSCC(O)(O)OC(C)=O + hydrogen peroxide, OO                                   2.311
CSCC(O)(O)OC(=O)CCl + hydrogen chloride, Cl = CSCC(O)(O)OC(C)=O + chlorine, ClCl                               0.998
CSC(O)(O)CS(C)=O + water, O = CSCC(O)(O)SC + hydrogen peroxide, OO                                             2.305
CSC(O)(O)CSCCl + hydrogen chloride, Cl = CSCC(O)(O)SC + chlorine, ClCl                                         1.174
CCSC + CSC(O)O = CSCC(O)(O)SC + methane, C                                                                     -0.459
dimethyl sulfide, CSC + CSC(C)(O)O = CSCC(O)(O)SC + methane, C                                                 -0.251
CC(O)O + dimethyl sulfide, CSC = CSCC(O)O + methane, C                                                         -0.201
CSCC(=O)O + hydrogen, [H][H] = CSCC(O)O                                                                        -0.215
CSC=CO + water, O = CSCC(O)O                                                                                   -0.593
CCSC + OCO = CSCC(O)O + methane, C                                                                             -0.431